Calculated positions (Å) and forces (eV/Å, ±0.009), distorted molecules. Atoms in the order of the SMILES, hydrogens last

CC(=O)/C=N\CCF

Energy above the relaxed shape: 0.36 eV

atom x y z Fx Fy Fz
C1 2.17 1.05 0.02 -1.88 -1.26 -1.61
C2 0.68 1.24 0.32 3.12 -3.41 2.42
O3 0.01 2.10 -0.07 -2.36 3.35 -1.88
C4 0.15 0.22 1.32 -0.52 -1.20 0.90
N5 -0.91 -0.50 1.23 1.06 0.64 -0.05
C6 -1.68 -0.42 -0.01 -1.21 0.46 1.36
C7 -1.24 -1.49 -0.92 0.48 0.79 -2.32
F8 0.07 -1.18 -1.42 -0.91 -0.33 0.68
H9 2.76 1.04 0.89 0.71 0.00 1.19
H10 2.46 1.81 -0.67 0.50 0.72 -0.51
H11 2.25 0.06 -0.50 0.07 0.76 0.53
H12 0.77 0.03 2.23 -0.48 0.38 -0.92
H13 -1.60 0.56 -0.47 -0.12 -0.11 -0.18
H14 -2.76 -0.59 0.29 1.14 0.12 -0.53
H15 -1.23 -2.45 -0.49 0.25 -0.84 0.55
H16 -1.87 -1.49 -1.83 0.13 -0.09 0.39

Bond to hydrogen, length, relaxed length, force on H away from its neighbour:
C1–H9 1.05 1.09 1.38
C1–H10 1.07 1.08 0.98
C1–H11 1.12 1.10 -0.91
C4–H12 1.12 1.09 -1.08
C6–H13 1.09 1.08 -0.03
C6–H14 1.13 1.09 -1.24
C7–H15 1.05 1.09 0.99
C7–H16 1.11 1.09 -0.39

CC(=O)Oc1ccc(CC(=O)O)[nH]1

Energy above the relaxed shape: 2.17 eV

atom x y z Fx Fy Fz
C1 -1.66 -3.63 -1.03 -0.33 -1.79 -3.01
C2 -0.88 -2.48 -0.59 3.76 2.34 1.83
O3 0.28 -2.52 -0.09 -3.45 -0.05 -1.37
O4 -1.55 -1.30 -0.80 -1.07 -2.17 -0.46
C5 -1.23 -0.06 -0.41 3.11 -3.31 0.40
C6 -1.86 1.04 -0.79 4.87 1.12 3.17
C7 -0.95 2.02 -0.26 -0.52 1.28 0.68
C8 0.09 1.47 0.45 -2.00 -1.36 -3.20
C9 1.20 1.98 1.11 -1.05 6.91 4.47
C10 2.50 1.57 0.91 4.02 -7.81 -1.42
O11 2.72 0.32 0.72 -0.30 3.56 0.28
O12 3.51 2.39 1.05 -0.36 1.74 0.11
N13 0.00 0.14 0.22 -3.48 0.43 -0.46
H14 -1.04 -4.54 -0.93 -0.26 0.47 0.23
H15 -1.87 -3.56 -2.19 0.19 0.15 2.43
H16 -2.60 -3.76 -0.50 -0.03 0.24 -0.05
H17 -2.66 1.11 -1.33 -4.01 0.57 -2.61
H18 -1.12 3.06 -0.30 -0.16 1.21 -0.03
H19 1.08 1.87 2.29 0.17 0.34 -1.94
H20 1.25 3.14 0.94 -0.52 -1.83 0.56
H21 4.32 1.92 0.87 0.28 -0.57 -0.01
H22 0.64 -0.54 0.47 1.15 -1.45 0.42

Bond to hydrogen, length, relaxed length, force on H away from its neighbour:
C1–H14 1.11 1.08 -0.51
C1–H15 1.18 1.08 -2.41
C1–H16 1.09 1.09 -0.03
C6–H17 0.97 1.07 4.81
C7–H18 1.05 1.08 1.22
C9–H19 1.19 1.10 -1.97
C9–H20 1.17 1.09 -1.91
O12–H21 0.95 0.97 0.52
N13–H22 0.97 1.01 1.89

O=P(O)(O)O/C=C/CF

Energy above the relaxed shape: 2.43 eV

atom x y z Fx Fy Fz
O1 -1.18 -0.62 -2.13 -0.67 -1.24 -0.38
P2 -0.36 0.55 -1.93 -0.76 -3.60 -10.67
O3 1.10 0.41 -2.67 -1.32 -2.27 -1.39
O4 -0.88 1.81 -2.62 2.76 1.11 -0.27
O5 -0.14 0.83 -0.58 1.89 1.74 12.25
C6 -0.24 -0.14 0.53 1.19 -0.24 -1.58
C7 0.38 0.05 1.69 0.89 4.45 -2.18
C8 0.52 -0.97 2.68 -0.77 -1.99 3.04
F9 -0.40 -0.54 3.85 2.07 -1.23 -2.23
H10 1.02 -0.36 -3.40 0.13 2.77 2.69
H11 -1.73 2.13 -2.75 -2.43 0.27 0.08
H12 -0.57 -1.10 0.16 -0.52 0.16 -0.08
H13 0.81 1.12 1.75 -0.46 -1.93 0.60
H14 1.56 -1.26 3.13 -1.96 1.25 -0.79
H15 0.13 -1.93 2.24 -0.04 0.74 0.88

Bond to hydrogen, length, relaxed length, force on H away from its neighbour:
O3–H10 1.06 0.96 -3.86
O4–H11 0.92 0.96 2.33
C6–H12 1.08 1.08 0.04
C7–H13 1.15 1.08 -1.93
C8–H14 1.17 1.09 -2.36
C8–H15 1.13 1.09 -0.96

COc1ccc(C/C(C#N)=N/O)cc1

Energy above the relaxed shape: 6.03 eV

atom x y z Fx Fy Fz
C1 2.17 -3.64 0.83 0.12 2.31 -4.75
O2 0.99 -3.25 0.05 0.62 -3.23 -0.27
C3 0.39 -2.13 0.22 3.24 6.99 4.49
C4 0.94 -1.02 1.05 4.38 -5.12 1.44
C5 0.40 0.18 1.24 -4.39 1.94 -1.77
C6 -0.88 0.46 0.51 3.81 -1.39 0.93
C7 -1.41 1.87 0.63 3.14 -1.61 -3.06
C8 -0.92 2.70 -0.50 -4.69 0.76 -5.03
C9 0.45 3.01 -0.88 1.48 0.85 0.63
N10 1.58 3.37 -1.02 -2.79 -1.03 0.20
N11 -2.05 3.04 -1.49 7.78 -0.07 3.59
O12 -1.26 3.86 -2.50 -5.47 -1.05 -0.47
C13 -1.26 -0.59 -0.43 -6.75 16.44 3.26
C14 -0.64 -1.60 -0.48 4.86 -17.67 -3.76
H15 2.42 -4.61 0.53 0.04 -1.51 -0.66
H16 2.03 -3.62 1.82 -0.77 0.52 3.92
H17 2.98 -2.97 0.47 -0.30 -0.29 0.70
H18 1.97 -1.19 1.71 -2.63 0.14 -1.83
H19 0.88 0.90 1.88 -0.16 0.15 0.02
H20 -2.40 1.78 0.45 -3.55 0.59 0.49
H21 -0.98 2.35 1.42 -0.02 0.79 2.92
H22 -2.19 3.96 -2.96 3.12 0.57 0.12
H23 -2.04 -0.24 -1.04 -0.87 -0.55 -0.76
H24 -1.00 -2.51 -1.07 -0.21 1.47 -0.33

Bond to hydrogen, length, relaxed length, force on H away from its neighbour:
C1–H15 1.05 1.08 1.60
C1–H16 1.00 1.09 4.00
C1–H17 1.11 1.09 -0.62
C4–H18 1.24 1.08 -3.19
C5–H19 1.08 1.08 0.04
C7–H20 1.01 1.09 3.34
C7–H21 1.02 1.09 2.63
O12–H22 1.04 0.97 -2.78
C13–H23 1.05 1.08 0.90
C14–H24 1.14 1.08 -0.93

C[S@](=O)C[C@@H](O)[C@@H](O)OC(F)(F)F

Energy above the relaxed shape: 1.24 eV

atom x y z Fx Fy Fz
C1 -1.96 2.56 -0.23 0.04 0.03 0.01
S2 -2.05 0.85 0.31 -0.11 0.01 -0.18
O3 -1.33 0.77 1.62 0.12 -0.05 0.06
C4 -1.01 0.08 -0.95 -0.45 0.42 -0.59
C5 0.51 0.21 -0.86 -1.95 0.72 -0.19
O6 0.95 1.55 -0.78 0.00 -0.16 0.10
C7 0.98 -0.56 0.31 9.45 -2.37 -2.89
O8 1.19 0.05 1.47 -2.12 0.82 1.52
O9 0.52 -1.86 0.30 -2.34 -0.88 0.22
C10 1.29 -2.92 0.60 0.57 0.29 0.08
F11 2.21 -3.15 -0.35 -0.19 0.05 0.08
F12 1.94 -2.78 1.75 -0.10 0.02 -0.05
F13 0.51 -3.99 0.68 -0.02 0.11 -0.05
H14 -2.47 2.64 -1.18 0.00 0.00 0.00
H15 -2.49 3.13 0.53 0.00 -0.01 0.00
H16 -0.92 2.87 -0.32 -0.04 -0.01 0.00
H17 -1.29 -0.97 -0.95 0.03 -0.01 0.00
H18 -1.36 0.51 -1.90 -0.14 -0.01 0.00
H19 0.88 -0.20 -1.81 0.13 -0.22 0.35
H20 1.20 1.69 0.14 0.08 0.03 -0.05
H21 2.23 -0.75 -0.02 -2.95 0.62 0.46
H22 0.26 0.29 1.68 -0.02 0.61 1.12

Bond to hydrogen, length, relaxed length, force on H away from its neighbour:
C1–H14 1.08 1.08 0.00
C1–H15 1.09 1.09 -0.01
C1–H16 1.09 1.09 -0.04
C4–H17 1.09 1.09 0.00
C4–H18 1.10 1.10 0.04
C5–H19 1.10 1.10 -0.18
O6–H20 0.96 0.96 -0.02
C7–H21 1.31 1.09 -3.03
O8–H22 0.98 0.98 0.41

C=CCC(=C)/C=C/F

Energy above the relaxed shape: 1.86 eV

atom x y z Fx Fy Fz
C1 2.26 -0.71 -0.96 0.52 -0.08 -0.42
C2 1.40 0.27 -0.71 -0.03 -1.52 -1.74
C3 0.59 0.21 0.47 3.25 7.43 3.40
C4 -0.77 0.68 0.49 -2.19 -1.49 -0.87
C5 -1.33 1.88 0.71 0.63 0.03 0.10
C6 -1.62 -0.45 0.11 -1.16 0.18 -0.03
C7 -1.17 -1.68 -0.12 -0.05 -0.07 -0.03
F8 -2.02 -2.67 -0.44 0.00 0.00 -0.01
H9 2.51 -1.45 -0.21 -0.16 -0.10 -0.08
H10 2.74 -0.81 -1.92 0.30 0.18 0.10
H11 1.17 1.00 -1.48 -0.07 0.06 0.18
H12 0.93 -0.36 1.27 0.03 -1.81 0.71
H13 1.13 1.37 1.09 -1.01 -2.50 -1.25
H14 -0.73 2.73 1.00 0.05 -0.01 -0.02
H15 -2.40 2.03 0.61 0.02 -0.11 0.01
H16 -2.69 -0.28 0.03 -0.10 -0.13 -0.02
H17 -0.14 -2.01 -0.09 -0.02 -0.05 -0.01

Bond to hydrogen, length, relaxed length, force on H away from its neighbour:
C1–H9 1.08 1.08 -0.02
C1–H10 1.08 1.08 0.03
C2–H11 1.09 1.09 -0.07
C3–H12 1.04 1.09 1.55
C3–H13 1.42 1.09 -2.97
C5–H14 1.08 1.08 0.01
C5–H15 1.09 1.09 -0.04
C6–H16 1.09 1.09 0.08
C7–H17 1.08 1.08 0.00

Nc1ccc(C(=O)CCCO)cc1

Energy above the relaxed shape: 0.38 eV

atom x y z Fx Fy Fz
N1 1.74 -3.93 -1.46 -0.44 2.39 -1.82
C2 1.04 -2.88 -0.90 -0.22 0.71 -0.66
C3 0.94 -2.74 0.50 0.39 -0.59 -1.98
C4 0.32 -1.66 0.99 -1.02 0.93 3.08
C5 -0.27 -0.67 0.22 0.17 0.29 -0.39
C6 -0.94 0.48 0.89 -0.45 0.74 -1.67
O7 -0.98 0.58 2.08 0.09 -0.12 1.89
C8 -1.56 1.64 0.07 -0.20 -1.85 -1.52
C9 -0.53 2.71 -0.25 -0.44 -0.28 -0.52
C10 0.21 3.15 0.97 -0.67 0.22 0.22
O11 -0.66 3.50 2.02 -0.08 0.03 0.26
C12 -0.15 -0.78 -1.16 0.13 -0.57 -0.17
C13 0.49 -1.86 -1.74 0.48 -0.96 1.50
H14 1.52 -4.15 -2.41 0.01 0.10 -0.05
H15 1.84 -4.71 -0.93 0.37 -2.52 1.89
H16 1.36 -3.52 1.09 0.26 -0.39 0.68
H17 0.21 -1.56 2.11 0.19 -0.04 -1.29
H18 -2.39 2.04 0.64 0.06 0.03 0.15
H19 -1.99 1.21 -0.90 0.42 0.62 1.11
H20 0.18 2.36 -0.99 0.23 -0.27 -0.13
H21 -1.06 3.52 -0.73 -0.07 0.36 0.13
H22 0.74 4.04 0.73 0.75 0.80 -0.11
H23 0.90 2.39 1.29 0.49 -0.41 0.18
H24 -0.97 2.67 2.40 -0.08 -0.03 0.10
H25 -0.57 -0.07 -1.82 -0.39 0.74 -0.40
H26 0.57 -1.98 -2.80 0.00 0.09 -0.46

Bond to hydrogen, length, relaxed length, force on H away from its neighbour:
N1–H14 1.00 1.01 0.02
N1–H15 0.95 1.00 3.17
C3–H16 1.06 1.08 0.77
C4–H17 1.13 1.09 -1.30
C8–H18 1.08 1.10 0.04
C8–H19 1.14 1.09 -1.33
C9–H20 1.08 1.09 0.33
C9–H21 1.08 1.09 0.25
C10–H22 1.06 1.09 1.07
C10–H23 1.08 1.10 0.66
O11–H24 0.96 0.96 0.09
C12–H25 1.06 1.08 0.90
C13–H26 1.07 1.08 0.45

COC/C=C/C=N/CN

Energy above the relaxed shape: 5.32 eV

atom x y z Fx Fy Fz
C1 -0.28 -3.26 -1.43 3.70 -2.38 2.43
O2 1.13 -3.11 -0.79 0.91 -2.00 -2.32
C3 1.85 -1.95 -1.11 -6.38 3.54 1.22
C4 1.19 -0.92 0.03 2.22 -0.45 -6.62
C5 0.58 0.17 -0.52 -0.61 -1.53 8.98
C6 0.01 0.93 0.65 -0.95 6.08 0.75
N7 -0.56 2.18 0.48 2.46 -4.05 -2.17
C8 -1.02 3.11 1.48 11.07 -1.56 3.91
N9 -2.24 3.37 1.35 -10.22 1.08 -0.22
H10 -0.51 -2.52 -0.72 -3.11 0.99 -0.24
H11 -0.45 -4.35 -1.16 -0.48 1.73 -0.15
H12 -0.24 -3.18 -2.49 -0.16 0.81 -0.69
H13 2.83 -2.04 -1.10 4.55 -1.11 0.90
H14 1.69 -1.42 -2.12 -0.54 -1.17 1.12
H15 1.23 -1.23 1.02 -0.16 -0.17 1.31
H16 0.51 0.58 -1.41 -0.13 1.21 -4.14
H17 0.35 0.74 1.75 -0.69 -0.46 -1.80
H18 -0.17 4.10 1.76 -2.49 -2.36 -1.87
H19 -0.81 2.64 2.46 -0.40 -0.15 0.17
H20 -2.54 3.73 0.48 0.19 0.92 -1.06
H21 -2.88 2.54 1.41 1.22 1.02 0.48

Bond to hydrogen, length, relaxed length, force on H away from its neighbour:
C1–H10 1.05 1.09 1.22
C1–H11 1.14 1.09 -1.62
C1–H12 1.06 1.09 0.74
C3–H13 0.98 1.09 4.64
C3–H14 1.15 1.10 -1.45
C4–H15 1.04 1.09 1.29
C5–H16 0.98 1.09 4.26
C6–H17 1.17 1.09 -1.82
C8–H18 1.33 1.09 -3.73
C8–H19 1.11 1.09 0.14
N9–H20 0.99 1.02 1.21
N9–H21 1.05 1.01 -1.52